Conformers, calculated (gas phase, atoms numbered as in the SMILES, hydrogens last, ±0.4 kJ/mol):

O=C(O[C@@]12CNCCC[C@@H]1CCS2)c1noc(OC(F)(F)F)n1

conformer  shape                                                                                              relative energy (kJ/mol)
1          O1-C2-O3-C4 -3°; C2-O3-C4-C5 69°; O1-C2-C14-N15 175°; O16-C17-O18-C19 -180°; C17-O18-C19-F20 -61°  0.0
2          O1-C2-O3-C4 -5°; C2-O3-C4-C5 68°; O1-C2-C14-N15 -13°; O16-C17-O18-C19 180°; C17-O18-C19-F20 61°    2.3
3          O1-C2-O3-C4 4°; C2-O3-C4-C5 59°; O1-C2-C14-N15 174°; O16-C17-O18-C19 180°; C17-O18-C19-F20 -180°   2.8
4          O1-C2-O3-C4 1°; C2-O3-C4-C5 -65°; O1-C2-C14-N15 -168°; O16-C17-O18-C19 180°; C17-O18-C19-F20 180°  3.0
5          O1-C2-O3-C4 4°; C2-O3-C4-C5 60°; O1-C2-C14-N15 -9°; O16-C17-O18-C19 -180°; C17-O18-C19-F20 -62°    4.3

O=C(O[C@@]12CNCCC[C@H]1CCS2)c1noc(OC(F)(F)F)n1

conformer  shape                                                                                               relative energy (kJ/mol)
1          O1-C2-O3-C4 7°; C2-O3-C4-C5 56°; O1-C2-C14-N15 1°; O16-C17-O18-C19 177°; C17-O18-C19-F20 -179°      0.0
2          O1-C2-O3-C4 0°; C2-O3-C4-C5 60°; O1-C2-C14-N15 177°; O16-C17-O18-C19 -179°; C17-O18-C19-F20 180°    1.9
3          O1-C2-O3-C4 -1°; C2-O3-C4-C5 67°; O1-C2-C14-N15 -171°; O16-C17-O18-C19 -177°; C17-O18-C19-F20 -62°  7.6
4          O1-C2-O3-C4 7°; C2-O3-C4-C5 56°; O1-C2-C14-N15 2°; O16-C17-O18-C19 1°; C17-O18-C19-F20 60°          7.8
5          O1-C2-O3-C4 -6°; C2-O3-C4-C5 62°; O1-C2-C14-N15 170°; O16-C17-O18-C19 179°; C17-O18-C19-F20 180°    10.4